## Calculated conformers (isolated molecules, atoms numbered as in the SMILES, hydrogens last, ±0.004 eV)

### O=C(O)[C@H]1O[C@H]1S(=O)(=O)N[C@H]1CCNS1

{"conformer": "1", "shape": "O1-C2-O3-H16 -4°; O1-C2-C4-O5 -10°; O5-C6-S7-O8 117°; C6-S7-N10-C11 -89°; S7-N10-C11-C12 94°; hydrogen bond N10-H···O1 2.12 Å", "relative_energy_ev": 0.000}
{"conformer": "2", "shape": "O1-C2-O3-H16 5°; O1-C2-C4-O5 -141°; O5-C6-S7-O8 -104°; C6-S7-N10-C11 77°; S7-N10-C11-C12 161°; hydrogen bond N10-H···O1 2.16 Å", "relative_energy_ev": 0.041}
{"conformer": "3", "shape": "O1-C2-O3-H16 5°; O1-C2-C4-O5 -166°; O5-C6-S7-O8 58°; C6-S7-N10-C11 72°; S7-N10-C11-C12 139°", "relative_energy_ev": 0.076}
{"conformer": "4", "shape": "O1-C2-O3-H16 5°; O1-C2-C4-O5 -155°; O5-C6-S7-O8 -86°; C6-S7-N10-C11 -95°; S7-N10-C11-C12 117°", "relative_energy_ev": 0.084}
{"conformer": "5", "shape": "O1-C2-O3-H16 -4°; O1-C2-C4-O5 7°; O5-C6-S7-O8 86°; C6-S7-N10-C11 76°; S7-N10-C11-C12 78°", "relative_energy_ev": 0.100}

### O=C(O)[C@H]1O[C@H]1S(=O)(=O)N[C@@H]1CCNS1

{"conformer": "1", "shape": "O1-C2-O3-H16 -4°; O1-C2-C4-O5 -11°; O5-C6-S7-O8 116°; C6-S7-N10-C11 -69°; S7-N10-C11-C12 -106°; hydrogen bond N10-H···O1 2.07 Å", "relative_energy_ev": 0.000}
{"conformer": "2", "shape": "O1-C2-O3-H16 3°; O1-C2-C4-O5 -152°; O5-C6-S7-O8 160°; C6-S7-N10-C11 -97°; S7-N10-C11-C12 -79°", "relative_energy_ev": 0.042}
{"conformer": "3", "shape": "O1-C2-O3-H16 171°; O1-C2-C4-O5 -170°; O5-C6-S7-O8 47°; C6-S7-N10-C11 -62°; S7-N10-C11-C12 -148°; hydrogen bond O3-H···O5 2.16 Å", "relative_energy_ev": 0.049}
{"conformer": "4", "shape": "O1-C2-O3-H16 4°; O1-C2-C4-O5 169°; O5-C6-S7-O8 -121°; C6-S7-N10-C11 -69°; S7-N10-C11-C12 -84°", "relative_energy_ev": 0.074}
{"conformer": "5", "shape": "O1-C2-O3-H16 5°; O1-C2-C4-O5 -156°; O5-C6-S7-O8 49°; C6-S7-N10-C11 -94°; S7-N10-C11-C12 -71°", "relative_energy_ev": 0.113}

### O=C(O)[C@H]1O[C@@H]1S(=O)(=O)N[C@H]1CCNS1

{"conformer": "1", "shape": "O1-C2-O3-H16 -1°; O1-C2-C4-O5 -31°; O5-C6-S7-O8 -46°; C6-S7-N10-C11 70°; S7-N10-C11-C12 146°", "relative_energy_ev": 0.000}
{"conformer": "2", "shape": "O1-C2-O3-H16 -1°; O1-C2-C4-O5 -28°; O5-C6-S7-O8 -41°; C6-S7-N10-C11 -110°; S7-N10-C11-C12 71°", "relative_energy_ev": 0.024}
{"conformer": "3", "shape": "O1-C2-O3-H16 -1°; O1-C2-C4-O5 -30°; O5-C6-S7-O8 76°; C6-S7-N10-C11 96°; S7-N10-C11-C12 78°", "relative_energy_ev": 0.071}
{"conformer": "4", "shape": "O1-C2-O3-H16 -1°; O1-C2-C4-O5 -28°; O5-C6-S7-O8 176°; C6-S7-N10-C11 76°; S7-N10-C11-C12 162°", "relative_energy_ev": 0.138}
{"conformer": "5", "shape": "O1-C2-O3-H16 -1°; O1-C2-C4-O5 -30°; O5-C6-S7-O8 83°; C6-S7-N10-C11 72°; S7-N10-C11-C12 157°", "relative_energy_ev": 0.187}

### O=C(O)[C@H]1O[C@H]2[C@H](CCN2CCl)C[C@H]1C(F)F

{"conformer": "1", "shape": "O1-C2-O3-H18 -3°; O1-C2-C4-O5 -6°; C9-N10-C11-Cl12 -63°; C13-C14-C15-F16 -51°; C2 on C4 equatorial; N10 on C6 axial; C8 on C7 equatorial; C15 on C14 axial", "relative_energy_ev": 0.000}
{"conformer": "2", "shape": "O1-C2-O3-H18 2°; O1-C2-C4-O5 169°; C9-N10-C11-Cl12 -64°; C13-C14-C15-F16 -54°; C2 on C4 equatorial; N10 on C6 axial; C8 on C7 equatorial; C15 on C14 axial", "relative_energy_ev": 0.009}
{"conformer": "3", "shape": "O1-C2-O3-H18 177°; O1-C2-C4-O5 -148°; C9-N10-C11-Cl12 -68°; C13-C14-C15-F16 -67°; C2 on C4 axial; N10 on C6 equatorial; C8 on C7 axial; C15 on C14 equatorial; hydrogen bond O3-H···O5 2.07 Å", "relative_energy_ev": 0.028}
{"conformer": "4", "shape": "O1-C2-O3-H18 -180°; O1-C2-C4-O5 174°; C9-N10-C11-Cl12 -65°; C13-C14-C15-F16 177°; C2 on C4 equatorial; N10 on C6 axial; C8 on C7 equatorial; C15 on C14 axial; hydrogen bond O3-H···O5 1.93 Å", "relative_energy_ev": 0.047}
{"conformer": "5", "shape": "O1-C2-O3-H18 1°; O1-C2-C4-O5 -11°; C9-N10-C11-Cl12 -66°; C13-C14-C15-F16 -62°; C2 on C4 axial; N10 on C6 equatorial; C8 on C7 axial; C15 on C14 equatorial", "relative_energy_ev": 0.050}